## Bond dissociation enthalpy by substituent (calculated, gas phase, 298.15 K, ±0.02 eV)

{"substituent": "vinyl", "molecule": "C=CC(O)(C#N)CC(C)=O", "product": "C=C[C](O)C#N + [CH2]C(C)=O", "bond_dissociation_enthalpy_ev": 2.724}
{"substituent": "chloromethyl", "molecule": "CC(=O)CC(O)(C#N)CCl", "product": "[CH2]C(C)=O + N#C[C](O)CCl", "bond_dissociation_enthalpy_ev": 3.228}
{"substituent": "trimethylsilyl", "molecule": "CC(=O)CC(O)(C#N)[Si](C)(C)C", "product": "[CH2]C(C)=O + C[Si](C)(C)[C](O)C#N", "bond_dissociation_enthalpy_ev": 3.041}
{"substituent": "carbamoyl", "molecule": "CC(=O)CC(O)(C#N)C(N)=O", "product": "[CH2]C(C)=O + N#C[C](O)C(N)=O", "bond_dissociation_enthalpy_ev": 2.865}
{"substituent": "H", "molecule": "CC(=O)CC(O)C#N", "product": "[CH2]C(C)=O + N#C[CH]O", "bond_dissociation_enthalpy_ev": 3.217}

{"substituent": "benzyl", "molecule": "CP(C)CC(=O)NCCc1ccccc1", "product": "CP(C)[CH]C(=O)NCCc1ccccc1 + [H]", "bond_dissociation_enthalpy_ev": 4.017}
{"substituent": "allyl", "molecule": "C=CCCNC(=O)CP(C)C", "product": "C=CCCNC(=O)[CH]P(C)C + [H]", "bond_dissociation_enthalpy_ev": 3.996}
{"substituent": "2-hydroxyethyl", "molecule": "CP(C)CC(=O)NCCCO", "product": "CP(C)[CH]C(=O)NCCCO + [H]", "bond_dissociation_enthalpy_ev": 3.945}
{"substituent": "chloromethyl", "molecule": "CP(C)CC(=O)NCCCl", "product": "CP(C)[CH]C(=O)NCCCl + [H]", "bond_dissociation_enthalpy_ev": 4.048}
{"substituent": "H", "molecule": "CNC(=O)CP(C)C", "product": "CNC(=O)[CH]P(C)C + [H]", "bond_dissociation_enthalpy_ev": 4.046}

{"substituent": "H", "molecule": "COCc1ccncc1", "product": "CO[CH]c1ccncc1 + [H]", "bond_dissociation_enthalpy_ev": 3.590}
{"substituent": "acetamido", "molecule": "CC(=O)NCOCc1ccncc1", "product": "CC(=O)NCO[CH]c1ccncc1 + [H]", "bond_dissociation_enthalpy_ev": 3.666}
{"substituent": "acetyl", "molecule": "CC(=O)COCc1ccncc1", "product": "CC(=O)CO[CH]c1ccncc1 + [H]", "bond_dissociation_enthalpy_ev": 3.625}
{"substituent": "trimethylsilyl", "molecule": "C[Si](C)(C)COCc1ccncc1", "product": "C[Si](C)(C)CO[CH]c1ccncc1 + [H]", "bond_dissociation_enthalpy_ev": 3.591}
{"substituent": "phenyl", "molecule": "c1ccc(COCc2ccncc2)cc1", "product": "[CH](OCc1ccccc1)c1ccncc1 + [H]", "bond_dissociation_enthalpy_ev": 3.615}